Relaxed molecules, computed positions (Å). Atoms in the order of the SMILES, hydrogens last

Positions:
C1 3.270 1.151 -3.156
C2 2.438 1.290 -2.295
C3 1.438 1.446 -1.252
S4 1.138 -0.160 -0.459
C5 -0.046 0.382 0.737
O6 -0.409 1.530 0.833
C7 -0.568 -0.733 1.619
C8 -2.053 -0.870 1.459
C9 -2.650 -1.993 1.067
H10 4.003 1.041 -3.916
H11 1.770 2.145 -0.488
H12 0.497 1.809 -1.657
H13 -0.066 -1.673 1.389
H14 -0.320 -0.451 2.646
H15 -2.636 0.018 1.667
H16 -3.723 -2.046 0.959
H17 -2.080 -2.886 0.845

Bonds of each atom but hydrogen, with their lengths:
C1: C2 1.205, H10 1.062
C2: C1 1.205, C3 1.453
C3: C2 1.453, S4 1.816, H11 1.087, H12 1.087
S4: C3 1.816, C5 1.768
C5: S4 1.768, O6 1.208, C7 1.514
O6: C5 1.208
C7: C5 1.514, C8 1.500, H13 1.090, H14 1.094
C8: C7 1.500, C9 1.331, H15 1.082
C9: C8 1.331, H16 1.080, H17 1.082

Double bonds: C5=O6, C8=C9
Triple bond: C1#C2

SMILES: C#CCSC(=O)CC=C

Positions:
C1 1.096 0.810 1.197
N2 0.769 0.062 -0.003
C3 1.365 0.662 -1.185
C4 1.082 -1.336 0.118
S5 -0.157 -2.210 1.122
S6 -1.793 -2.052 -0.074
C7 -2.409 -0.408 0.280
N8 -1.928 0.663 -0.665
O9 -1.789 1.776 -0.182
O10 -1.781 0.375 -1.836
H11 0.718 1.825 1.100
H12 0.620 0.346 2.060
H13 2.181 0.850 1.376
H14 1.054 0.109 -2.069
H15 1.003 1.684 -1.278
H16 2.464 0.681 -1.140
H17 2.043 -1.540 0.615
H18 1.091 -1.795 -0.868
H19 -3.491 -0.417 0.153
H20 -2.137 -0.086 1.279

Bonds of each atom but hydrogen, with their lengths:
C1: N2 1.451, H11 1.087, H12 1.089, H13 1.100
N2: C1 1.451, C3 1.453, C4 1.438
C3: N2 1.453, H14 1.088, H15 1.088, H16 1.100
C4: N2 1.438, S5 1.819, H17 1.101, H18 1.088
S5: C4 1.819, S6 2.033
S6: S5 2.033, C7 1.791
C7: S6 1.791, N8 1.507, H19 1.089, H20 1.084
N8: C7 1.507, O9 1.221, O10 1.215
O9: N8 1.221
O10: N8 1.215

Double bond: N8=O9

SMILES: CN(C)CSSC[N+](=O)[O-]

Positions:
C1 -1.862 -1.256 -1.734
C2 -0.752 -1.430 -1.021
C3 0.181 -0.317 -0.673
O4 0.102 -0.105 0.771
C5 -0.865 0.690 1.206
O6 -1.641 1.280 0.482
C7 -0.850 0.799 2.707
C8 -2.142 1.237 3.389
O9 -2.313 1.023 4.557
O10 -3.031 1.894 2.647
C11 1.642 -0.617 -0.975
C12 2.538 0.542 -0.558
C13 1.812 -0.918 -2.460
H14 -2.145 -0.276 -2.093
H15 -2.515 -2.084 -1.966
H16 -0.483 -2.411 -0.646
H17 -0.130 0.606 -1.164
H18 -0.094 1.545 2.966
H19 -0.528 -0.138 3.150
H20 -2.729 1.890 1.718
H21 1.916 -1.505 -0.398
H22 3.581 0.310 -0.771
H23 2.276 1.443 -1.116
H24 2.449 0.759 0.504
H25 2.859 -1.123 -2.682
H26 1.222 -1.777 -2.774
H27 1.506 -0.061 -3.062

Bonds of each atom but hydrogen, with their lengths:
C1: C2 1.331, H14 1.081, H15 1.080
C2: C1 1.331, C3 1.493, H16 1.084
C3: C2 1.493, O4 1.462, C11 1.522, H17 1.091
O4: C3 1.462, C5 1.325
C5: O4 1.325, O6 1.214, C7 1.505
O6: C5 1.214
C7: C5 1.505, C8 1.525, H18 1.093, H19 1.085
C8: C7 1.525, O9 1.200, O10 1.331
O9: C8 1.200
O10: C8 1.331, H20 0.977
C11: C3 1.522, C12 1.523, C13 1.525, H21 1.094
C12: C11 1.523, H22 1.090, H23 1.092, H24 1.088
C13: C11 1.525, H25 1.090, H26 1.088, H27 1.091

Double bonds: C1=C2, C5=O6, C8=O9

SMILES: C=C[C@@H](OC(=O)CC(=O)O)C(C)C